# Isomers of C3H5F2NS (computed, isolated molecules, 298.15 K, from a machine-learned potential, ±0.007 eV)

isomer: relative enthalpy (eV)
FC(F)[C@H]1N[C@@H]1S: 0.000
FC(F)[C@H]1N[C@H]1S: 0.067